Electron affinities of radicals (calculated, isolated molecules, 298.15 K, ±0.4 kcal/mol)

radical	anion	electron affinity (kcal/mol)
CC(C)(C[NH])CF	CC(C)(C[NH-])CF	22.8